**Reaction energies, computed (isolated molecules, 298.15 K, ±0.6 kcal/mol)**

| reaction | type | ΔH (kcal/mol) |
| --- | --- | --- |
| NCNC(=O)NC(=O)O + water (O) -> NCN + O=C(O)NC(=O)O | hydrolysis of the C(=O)-N bond | 9.5 |
| NCNC(=O)NCCl + chlorine (ClCl) -> NC(Cl)NC(=O)NCCl + hydrogen chloride (Cl) | chlorination of a saturated carbon | -32.6 |
| NCNC(=O)NCF + water (O) -> NCF + NCNC(=O)O | hydrolysis of the C(=O)-N bond | -0.9 |
| NCNC(=O)N[N+](=O)[O-] + water (O) -> NCNC(=O)O + N[N+](=O)[O-] | hydrolysis of the C(=O)-N bond | -3.2 |
| NCNC(N)=O + water (O) -> ammonia (N) + NCNC(=O)O | hydrolysis of the C(=O)-N bond | -0.9 |
| NNC(=O)NCF + chlorine (ClCl) -> NNC(=O)NC(F)Cl + hydrogen chloride (Cl) | chlorination of a saturated carbon | -29.4 |